Effects of one substituent (calculated, gas phase, 298.15 K, ±0.02 eV):

**Bond dissociation enthalpy**

substituent	molecule	product	bond dissociation enthalpy (eV)
nitro	O=[N+]([O-])c1cscc1CO	O=[N+]([O-])c1[c]scc1CO + [H]	5.221
methoxy	COc1cscc1CO	COc1[c]scc1CO + [H]	5.139
bromo	OCc1cscc1Br	OCc1cs[c]c1Br + [H]	5.174
vinyl	C=Cc1cscc1CO	C=Cc1[c]scc1CO + [H]	5.095
formyl	O=Cc1cscc1CO	O=Cc1[c]scc1CO + [H]	5.124

substituent	molecule	product	bond dissociation enthalpy (eV)
propargyl	C#CCCC(=O)NCN	C#CCCC([NH])=O + [CH2]N	4.001
methylthio	CSCC(=O)NCN	CSCC([NH])=O + [CH2]N	4.070
nitroamino	NCNC(=O)CN[N+](=O)[O-]	[CH2]N + [NH]C(=O)CN[N+](=O)[O-]	4.073
benzyl	NCNC(=O)CCc1ccccc1	[CH2]N + [NH]C(=O)CCc1ccccc1	4.064
isopropenyl	C=C(C)CC(=O)NCN	C=C(C)CC([NH])=O + [CH2]N	4.066

**Exchange of chlorine for hydroxyl with O**

substituent	molecule	product	reaction enthalpy (eV)
fluoro	CC(Cl)CCF	CC(O)CCF + Cl	0.221
ethynyl	C#CCCC(C)Cl	C#CCCC(C)O + Cl	0.240
nitro	CC(Cl)CC[N+](=O)[O-]	CC(O)CC[N+](=O)[O-] + Cl	0.201
4-(trifluoromethyl)phenyl	CC(Cl)CCc1ccc(C(F)(F)F)cc1	CC(O)CCc1ccc(C(F)(F)F)cc1 + Cl	0.261
H	CCC(C)Cl	CCC(C)O + Cl	0.252